Calculated geometry (gas phase, Å, at the energy minimum)

30
C12H14N2O2
H 2.58 0.11 1.47
C 0.09 0.72 2.07
O -3.48 0.88 1.56
N 2.39 -0.05 -1.24
H -2.55 -1.10 -0.07
H 3.03 0.30 -3.19
H -4.29 0.37 -0.28
C 2.30 -1.07 -0.32
H 0.83 1.24 2.67
C -0.48 -0.95 0.46
C 2.47 -0.45 -2.63
C -2.21 0.44 1.40
C -4.48 0.24 0.79
H 2.07 1.58 0.03
H -1.55 1.88 2.83
N 0.06 -0.68 -3.65
H -4.54 -0.82 1.02
H 2.48 1.99 -1.63
H -5.42 0.72 1.05
H 2.16 -1.59 1.69
C 0.49 -0.31 1.21
O 2.49 -2.23 -0.65
C 1.91 1.30 -1.00
C -1.24 1.09 2.17
H -0.20 -1.75 -0.22
C 1.13 -0.59 -3.23
C 1.95 -0.70 1.10
H 0.85 1.40 -1.24
C -1.83 -0.58 0.54
H 2.99 -1.40 -2.69

Structure: COc1ccc(CC(=O)N(C)CC#N)cc1

24
C7H12O4S
S 2.10 -1.91 -1.88
C -2.83 2.02 2.60
H -2.21 2.67 3.22
C -0.65 -0.61 0.25
O 2.69 -1.68 -3.17
O -2.04 1.12 1.85
H -3.44 2.65 1.93
H 2.87 0.16 -1.05
H -0.00 -1.85 -2.76
H 2.42 -0.98 0.26
H -0.46 2.43 1.56
O 0.53 1.30 -0.56
C 0.43 -1.28 -1.95
H -1.70 2.45 0.30
H -1.23 -0.91 1.10
C -0.30 -1.52 -0.67
C 2.91 -0.87 -0.71
H -3.48 1.43 3.23
C -0.34 0.84 0.16
H 3.93 -1.23 -0.66
H 0.50 -0.23 -2.22
O 2.04 -3.24 -1.35
H -0.58 -2.55 -0.49
C -1.16 1.80 1.00

Structure: COCC(=O)/C=C\CS(C)(=O)=O

22
C6H12O3S
C 1.87 -0.86 -1.33
S 1.74 -0.35 2.86
H 0.35 0.94 -2.28
H 1.12 -1.62 -1.14
O -0.80 0.29 0.77
C -0.06 -0.62 2.79
O -0.44 -1.94 0.81
O 1.54 0.37 -0.70
H -3.03 0.58 -0.66
H -0.97 -0.74 -1.00
H 1.99 -0.71 -2.41
C -0.45 -0.87 1.36
H -0.26 -1.51 3.38
H 0.38 1.99 -0.85
H -2.23 1.11 -2.14
H 2.82 -1.18 -0.91
C -2.14 1.06 -1.05
H -0.59 0.24 3.19
H 1.80 0.49 1.82
C 0.36 0.95 -1.19
H -2.09 2.08 -0.67
C -0.90 0.29 -0.67

Structure: COC[C@H](C)OC(=O)CS